# Bonds broken and formed (calculated, gas phase, 298.15 K, bond dissociation enthalpies in kcal/mol, machine-learned potential, ±0.6 kcal/mol)

Nc1ccc(CC(=O)C(=O)CF)cc1 + bromine (BrBr) -> O=C(Br)CF + Nc1ccc(CC(=O)Br)cc1
Broken: C-C in Nc1ccc(CC(=O)C(=O)CF)cc1 74.0, Br-Br in bromine (BrBr) 46.0
Formed: C-Br in O=C(Br)CF 68.8, C-Br in Nc1ccc(CC(=O)Br)cc1 69.8
ΔH = 120.0 - 138.6 = -18.6 kcal/mol

O=C(CC1CCC1)C(=O)C[N+](=O)[O-] + methane (C) -> CC(=O)C(=O)CC1CCC1 + nitromethane (C[N+](=O)[O-])
Broken: C-C in O=C(CC1CCC1)C(=O)C[N+](=O)[O-] 79.6, C-H in methane (C) 104.7
Formed: C-C in CC(=O)C(=O)CC1CCC1 84.6, C-H in nitromethane (C[N+](=O)[O-]) 101.0
ΔH = 184.3 - 185.6 = -1.3 kcal/mol

O=C(CF)C(=O)CCc1ccccc1 + ammonia (N) -> NCF + O=CC(=O)CCc1ccccc1
Broken: C-C in O=C(CF)C(=O)CCc1ccccc1 81.3, N-H in ammonia (N) 107.2
Formed: C-N in NCF 95.8, C-H in O=CC(=O)CCc1ccccc1 88.4
ΔH = 188.5 - 184.2 = 4.3 kcal/mol

O=C(COc1ccccc1)C(=O)COC(F)(F)F + hydrogen fluoride (F) -> FCOC(F)(F)F + O=CC(=O)COc1ccccc1
Broken: C-C in O=C(COc1ccccc1)C(=O)COC(F)(F)F 77.6, F-H in hydrogen fluoride (F) 136.3
Formed: C-F in FCOC(F)(F)F 115.6, C-H in O=CC(=O)COc1ccccc1 86.2
ΔH = 213.9 - 201.8 = 12.1 kcal/mol

O=C(COc1ccccc1)C(=O)Cc1cccs1 + water (O) -> O=C(O)C(=O)COc1ccccc1 + 2-methylthiophene (Cc1cccs1)
Broken: C-C in O=C(COc1ccccc1)C(=O)Cc1cccs1 68.5, O-H in water (O) 118.6
Formed: C-O in O=C(O)C(=O)COc1ccccc1 105.7, C-H in 2-methylthiophene (Cc1cccs1) 87.0
ΔH = 187.1 - 192.7 = -5.6 kcal/mol